Bonds broken and formed, calculated (gas phase, 298.15 K, bond dissociation enthalpies in kcal/mol, ±0.5 kcal/mol):

C#Cc1cccc(C=O)c1 + ClCl → C#Cc1cccc(C=O)c1Cl + Cl; broken C-H in C#Cc1cccc(C=O)c1 114.7, Cl-Cl in ClCl 57.8; formed C-Cl in C#Cc1cccc(C=O)c1Cl 95.6, H-Cl in Cl 103.0; ΔH 172.5 - 198.6 = -26.1 kcal/mol

C#Cc1cccc(CC)c1 + ClCl → Cl + C#Cc1cc(Cl)cc(CC)c1; broken H-C in C#Cc1cccc(CC)c1 112.7, Cl-Cl in ClCl 57.8; formed H-Cl in Cl 103.0, C-Cl in C#Cc1cc(Cl)cc(CC)c1 96.7; ΔH 170.5 - 199.7 = -29.2 kcal/mol

C#Cc1cccc(CO)c1 + [H][H] → OCc1ccccc1 + C#C; broken C-C in C#Cc1cccc(CO)c1 139.6, H-H in [H][H] 104.1; formed C-H in OCc1ccccc1 112.5, C-H in C#C 133.2; ΔH 243.7 - 245.7 = -2.0 kcal/mol

C=C(C)c1cccc(Cc2ccccc2)c1 + ClCl → C=C(C)c1cccc(C(Cl)c2ccccc2)c1 + Cl; broken C-H in C=C(C)c1cccc(Cc2ccccc2)c1 83.0, Cl-Cl in ClCl 57.8; formed C-Cl in C=C(C)c1cccc(C(Cl)c2ccccc2)c1 65.9, H-Cl in Cl 103.0; ΔH 140.8 - 168.9 = -28.1 kcal/mol